Isomers of C4H10BO2P, computed (isolated molecules, 298.15 K, machine-learned potential, ±0.4 kcal/mol)

| isomer | ΔH relative to the lowest isomer listed (kcal/mol) |
| --- | --- |
| C=C(C)C[P@@H]B(O)O | 10.5 |
| C=C(C)[P@@H]CB(O)O | 6.1 |
| CP(C)/C=C\B(O)O | 0.0 |